**Tautomers, computed (isolated molecules, 298.15 K, ±0.018 eV)**

tautomer A: tautomer B, ΔH (A to B) (eV), ΔG (A to B) (eV)
CN(CC#N)C(=O)CO: CN(CC#N)C(O)=CO, 0.994, 1.011
CN(CC#N)C(=O)CO: CN(CC#N)C(O)C=O, 0.724, 0.742